**Geometry (computed, isolated molecules, Å, at the energy minimum)**

**CSC[C@@H](CC=O)c1ccc(Cl)cc1, C11H13ClOS**

Rotational constants (GHz): 0.894, 0.291, 0.243

27
CSC[C@@H](CC=O)c1ccc(Cl)cc1
C 2.1877 1.2711 -0.9165
H -0.6372 1.6884 1.6805
C -0.4480 -3.1305 1.9186
H -2.4155 1.6974 -2.5017
H -1.3026 0.3569 -2.8067
C -1.4499 -1.2193 -0.3672
C 0.3336 -2.0800 1.1765
H 2.9790 1.1666 -1.6441
H -1.0987 -0.5680 1.6277
C 0.9180 2.6722 0.5870
H -0.8944 -1.5089 -1.2627
H 1.1646 -1.7918 1.8285
H 0.7989 -2.5653 0.3122
O -1.6068 -3.0255 2.2387
C 1.4194 0.1797 -0.5320
H 0.1228 -4.0389 2.1828
H -2.0591 -2.0677 -0.0590
H 0.7302 3.6452 1.0156
C 1.9258 2.5133 -0.3533
C -0.4872 -0.8572 0.7716
C 0.3934 0.3108 0.4055
Cl 2.8736 3.8817 -0.8303
H -0.8979 1.5955 -1.5905
H 1.6227 -0.7832 -0.9832
C -1.7016 1.0186 -2.0401
C 0.1602 1.5673 0.9599
S -2.6309 0.0715 -0.8179

**CSC[C@@H](CC=O)c1ccc(N)cc1, C11H15NOS**

Rotational constants (GHz): 0.900, 0.387, 0.308

29
CSC[C@@H](CC=O)c1ccc(N)cc1
C 2.4448 -0.9896 -0.1746
H 0.0548 -1.0244 -1.7034
C -1.1710 0.6989 -1.9535
C 3.6297 -1.5200 0.5844
C -0.2328 -0.0701 -1.2792
H -2.1039 -0.1971 0.9281
N -2.5689 2.6790 -2.0812
C 0.3260 0.3551 -0.0733
C 1.2886 -0.5097 0.7007
H 1.3199 -2.3056 1.8897
H 0.1346 -2.3474 0.5809
C 0.5863 -1.7113 1.3464
H -1.3333 3.3145 0.1847
H -2.5348 3.6645 -1.8804
O 3.7305 -1.5299 1.7870
H -1.5940 0.3434 -2.8846
H -2.6317 2.5126 -3.0716
H 1.7095 0.0883 1.5109
S -0.6824 -1.3010 2.5655
H 0.3253 1.9363 1.3687
H 2.8180 -0.1739 -0.8029
C -0.0849 1.5867 0.4305
H -2.2683 -1.9704 0.8835
C -1.0246 2.3651 -0.2340
H 2.1282 -1.7697 -0.8751
H 4.4528 -1.9045 -0.0452
C -1.5804 1.9301 -1.4373
C -2.1449 -1.1020 1.5280
H -2.9930 -1.0478 2.2073

**C[Si](C)(C)[C@@H](CC=O)C[C@@H]1CO1, C9H18O2Si**

Rotational constants (GHz): 1.151, 0.516, 0.430

30
C[Si](C)(C)[C@@H](CC=O)C[C@@H]1CO1
C 0.6573 1.2005 -0.3478
H -1.4314 1.2510 3.2497
H -1.1284 -0.8439 1.8142
H 1.6261 0.7932 -0.0415
H -0.4187 3.0746 0.0947
H 0.1692 -2.2117 -3.1217
H -1.4068 0.6136 -0.3906
C 1.6788 3.3505 0.6579
H 2.1816 -1.7255 -0.1195
H -1.6096 -3.4853 -1.0210
O -2.2535 1.8841 1.5347
O 0.9350 2.6463 1.6581
H 1.5986 4.4283 0.7102
Si -0.2001 -1.4666 -0.7908
H -1.9474 -2.6851 0.5082
H 1.0491 -0.7195 -2.8087
C 1.2698 -2.3129 -0.0015
H 1.1119 -2.4723 1.0662
C 0.1116 -1.2442 -2.6207
H 2.6693 2.9552 0.4676
C 0.5128 2.5538 0.2866
H 0.3233 0.0997 2.0419
C -0.6409 0.0975 1.5291
H 1.4454 -3.2881 -0.4584
C -1.7318 -2.5103 -0.5465
H -2.6058 -2.0316 -0.9904
C -1.4992 1.1713 2.1511
C -0.4674 0.2175 0.0126
H -0.6914 -0.6745 -3.0913
H 0.6925 1.3345 -1.4322